# Calculated effects of one substituent (gas phase, 298.15 K, ±0.5 kcal/mol)

## Bond dissociation enthalpy

substituent: molecule; product; bond dissociation enthalpy (kcal/mol)
isopropenyl: C=C(C)C(O)(O)COC; C=C(C)[C](O)O + [CH2]OC; 73.2
dimethylphosphino: COCC(O)(O)P(C)C; [CH2]OC + CP(C)[C](O)O; 80.8
methylthio: COCC(O)(O)SC; [CH2]OC + CS[C](O)O; 84.0
2-hydroxyethyl: COCC(O)(O)CCO; [CH2]OC + OCC[C](O)O; 84.2
methyl: COCC(C)(O)O; [CH2]OC + C[C](O)O; 86.1
H: COCC(O)O; [CH2]OC + O[CH]O; 87.9
trifluoromethoxy: COCC(O)(O)OC(F)(F)F; [CH2]OC + O[C](O)OC(F)(F)F; 89.0

substituent: molecule; product; bond dissociation enthalpy (kcal/mol)
4-cyanophenyl: COC(Cl)(Cc1ccc(C#N)cc1)OC; [CH2]OC(Cl)(Cc1ccc(C#N)cc1)OC + [H]; 97.6
4-methylphenyl: COC(Cl)(Cc1ccc(C)cc1)OC; [CH2]OC(Cl)(Cc1ccc(C)cc1)OC + [H]; 97.7
H: COC(C)(Cl)OC; [CH2]OC(C)(Cl)OC + [H]; 97.9
4-chlorophenyl: COC(Cl)(Cc1ccc(Cl)cc1)OC; [CH2]OC(Cl)(Cc1ccc(Cl)cc1)OC + [H]; 98.0
2-oxopropyl: COC(Cl)(CCC(C)=O)OC; [CH2]OC(Cl)(CCC(C)=O)OC + [H]; 98.3
cyanomethyl: COC(Cl)(CCC#N)OC; [CH2]OC(Cl)(CCC#N)OC + [H]; 99.0

## Deprotonation enthalpy

substituent: molecule; product; deprotonation enthalpy (kcal/mol)
nitro: CC(CN)[N+](=O)[O-]; C[C-](CN)[N+](=O)[O-]; 352.8
formyl: CC(C=O)CN; C[C-](C=O)CN; 361.2
methylsulfonyl: CC(CN)S(C)(=O)=O; C[C-](CN)S(C)(=O)=O; 367.1
carboxy: CC(CN)C(=O)O; C[C-](CN)C(=O)O; 367.4
acetyl: CC(=O)C(C)CN; CC(=O)[C-](C)CN; 367.7
methoxycarbonyl: COC(=O)C(C)CN; COC(=O)[C-](C)CN; 370.1
cyano: CC(C#N)CN; C[C-](C#N)CN; 373.1
carbamoyl: CC(CN)C(N)=O; C[C-](CN)C(N)=O; 375.1